Bond lengths and angles of CO[C@H]1CCC[C@H]([C@](CCn2cnnn2)([C@H](F)CS)P(C)C)CC1 (computed, isolated molecules, atoms numbered as in the SMILES, hydrogens last):

bond: length (Å)
C1-O2: 1.411
O2-C3: 1.424
C3-C4: 1.534
C4-C5: 1.528
C5-C6: 1.526
C6-C7: 1.539
C7-C8: 1.559
C8-C9: 1.541
C9-C10: 1.532
C10-N11: 1.457
N11:C12: 1.338
C12:N13: 1.314
N13:N14: 1.357
N14:N15: 1.291
C8-C16: 1.557
C16-F17: 1.401
C16-C18: 1.521
C18-S19: 1.809
C8-P20: 1.899
P20-C21: 1.839
P20-C22: 1.841
C7-C23: 1.542
C23-C24: 1.531
C24-C3: 1.525
N15:N11: 1.347

angle: value (degrees)
C1-O2-C3: 113.0
O2-C3-C4: 112.2
O2-C3-C24: 107.1
C4-C3-C24: 114.6
C3-C4-C5: 115.1
C4-C5-C6: 116.5
C5-C6-C7: 113.8
C6-C7-C8: 113.1
C6-C7-C23: 108.6
C8-C7-C23: 115.0
C7-C8-C9: 111.6
C7-C8-C16: 109.0
C7-C8-P20: 109.2
C9-C8-C16: 111.5